# Bonds broken and formed (calculated, isolated molecules, 298.15 K, bond dissociation enthalpies in kJ/mol, from a machine-learned potential, ±2 kJ/mol)

CC(N)C(=O)OCCl + chlorine, ClCl -> CC(Cl)C(=O)OCCl + NCl; broken C-N in CC(N)C(=O)OCCl 340, Cl-Cl in chlorine, ClCl 242; formed C-Cl in CC(Cl)C(=O)OCCl 316, N-Cl in NCl 256; ΔH 582 - 572 = 10 kJ/mol